# Computed isomers (gas phase, 298.15 K)

## C5H10BNO3 (±0.8 kJ/mol)

{"isomer": "C=C(C)/C(CB(O)O)=N/O", "enthalpy_above_the_lowest_of_these_kj_per_mol": 0.0}
{"isomer": "C=C(C)/C(CB(O)O)=N\\O", "enthalpy_above_the_lowest_of_these_kj_per_mol": 18.5}

## C11H16N6O4 (±1.3 kJ/mol)

{"isomer": "CCO[C@H]1NCC[C@]2([N+](=O)[O-])CN[C@]12/N=C/c1conn1", "enthalpy_above_the_lowest_of_these_kj_per_mol": 0.0}
{"isomer": "CCO[C@H]1NCC[C@]2([N+](=O)[O-])CN[C@]12/N=C\\c1conn1", "enthalpy_above_the_lowest_of_these_kj_per_mol": 18.4}
{"isomer": "CCO[C@H]1NCC[C@@]2([N+](=O)[O-])CN[C@]12/N=C/c1conn1", "enthalpy_above_the_lowest_of_these_kj_per_mol": 62.2}
{"isomer": "CCO[C@H]1NCC[C@]2([N+](=O)[O-])CN[C@@]12/N=C\\c1conn1", "enthalpy_above_the_lowest_of_these_kj_per_mol": 86.6}

## C7H15FO2 (±1.9 kJ/mol)

{"isomer": "CC(C)[C@H](O)[C@@H](O)CCF", "enthalpy_above_the_lowest_of_these_kj_per_mol": 0.0}
{"isomer": "COC(F)(CC(C)C)OC", "enthalpy_above_the_lowest_of_these_kj_per_mol": 14.7}
{"isomer": "CC(C)(C)COCOCF", "enthalpy_above_the_lowest_of_these_kj_per_mol": 34.8}
{"isomer": "CCC(CCF)(OC)OC", "enthalpy_above_the_lowest_of_these_kj_per_mol": 66.7}
{"isomer": "COC(CF)(OC)C(C)C", "enthalpy_above_the_lowest_of_these_kj_per_mol": 74.0}

## C9H9FO (±0.9 kJ/mol)

{"isomer": "OC/C=C/c1cccc(F)c1", "enthalpy_above_the_lowest_of_these_kj_per_mol": 0.0}
{"isomer": "OC/C=C\\c1cccc(F)c1", "enthalpy_above_the_lowest_of_these_kj_per_mol": 8.9}

## C11H21NOS (±1 kJ/mol)

{"isomer": "CO[C@]12NCC[C@H]1CSC[C@H]2C(C)C", "enthalpy_above_the_lowest_of_these_kj_per_mol": 0.0}
{"isomer": "CO[C@]12NCC[C@@H]1CSC[C@H]2C(C)C", "enthalpy_above_the_lowest_of_these_kj_per_mol": 7.0}
{"isomer": "CO[C@]12NCC[C@@H]1CSC[C@@H]2C(C)C", "enthalpy_above_the_lowest_of_these_kj_per_mol": 10.1}
{"isomer": "CO[C@]12NCC[C@H]1CSC[C@@H]2C(C)C", "enthalpy_above_the_lowest_of_these_kj_per_mol": 14.2}

## C9H15N (±0.8 kJ/mol)

{"isomer": "CN(C)/C=C/C=C/C1CC1", "enthalpy_above_the_lowest_of_these_kj_per_mol": 0.0}
{"isomer": "CN(C)/C=C/C=C\\C1CC1", "enthalpy_above_the_lowest_of_these_kj_per_mol": 2.9}
{"isomer": "CN(C)/C=C\\C=C\\C1CC1", "enthalpy_above_the_lowest_of_these_kj_per_mol": 23.1}
{"isomer": "CN(C)/C=C\\C=C/C1CC1", "enthalpy_above_the_lowest_of_these_kj_per_mol": 24.6}

## C6H8F3NO3 (±1 kJ/mol)

{"isomer": "O=[N+]([O-])[C@H]1CCC[C@H](C(F)(F)F)O1", "enthalpy_above_the_lowest_of_these_kj_per_mol": 0.0}
{"isomer": "O=[N+]([O-])[C@H]1CCC[C@@H](C(F)(F)F)O1", "enthalpy_above_the_lowest_of_these_kj_per_mol": 13.7}

## C14H20N2O2 (±1.2 kJ/mol)

{"isomer": "CNc1nccc2c1[C@H](CCO)C[C@H]1CC[C@H]1O2", "enthalpy_above_the_lowest_of_these_kj_per_mol": 0.0}
{"isomer": "CNc1nccc2c1[C@H](CCO)C[C@H]1CC[C@@H]1O2", "enthalpy_above_the_lowest_of_these_kj_per_mol": 4.6}
{"isomer": "CNc1nccc2c1[C@H](CCO)C[C@@H]1CC[C@@H]1O2", "enthalpy_above_the_lowest_of_these_kj_per_mol": 8.9}
{"isomer": "CNc1nccc2c1[C@H](CCO)C[C@@H]1CC[C@H]1O2", "enthalpy_above_the_lowest_of_these_kj_per_mol": 11.7}